Acidities, computed (gas phase, 298.15 K, machine-learned potential, ±1.8 kJ/mol)

CC(=O)CC=NN

ion formed: atom; deprotonation enthalpy (kJ/mol)
CC(=O)[CH-]C=NN: C; 1452
[CH2-]C(=O)CC=NN: C; 1489
CC(=O)CC=N[NH-]: N; 1516

CC(C)(C)C=NN

CC(C)(C)C=N[NH-]: N; 1562

CCC=NN

CCC=N[NH-]: N; 1566

COC(=O)C=NN

COC(=O)C=N[NH-]: N; 1484

COC=NN

COC=N[NH-]: N; 1581

COCC=NN

COCC=N[NH-]: N; 1537

CP(C)C=NN

CP(C)C=N[NH-]: N; 1520

CS(=O)C=NN

CS(=O)C=N[NH-]: N; 1478
[CH2-]S(=O)C=NN: C; 1530

N#CCC=NN

N#C[CH-]C=NN: C; 1447
N#CCC=N[NH-]: N; 1509

NN=CB(O)O

NN=CB([O-])O: O; 1462
[NH-]N=CB(O)O: N; 1482

NN=CBr

[NH-]N=CBr: N; 1517

NN=CC(=O)O

NN=CC(=O)[O-]: O; 1409
[NH-]N=CC(=O)O: N; 1447